**Calculated bonds broken and formed (gas phase, 298.15 K, bond dissociation enthalpies in kcal/mol, ±0.5 kcal/mol)**

COCC(C)=N + N → COCC(=N)N + C: ΔH -5.0 kcal/mol
  broken: C-C in COCC(C)=N 91.0, N-H in N 107.2
  formed: C-N in COCC(=N)N 98.5, C-H in C 104.7

COc1ccc(CC=N)cc1 + BrBr → COc1ccc(CBr)cc1 + N=CBr: ΔH -7.0 kcal/mol
  broken: C-C in COc1ccc(CC=N)cc1 76.8, Br-Br in BrBr 46.0
  formed: C-Br in COc1ccc(CBr)cc1 58.5, C-Br in N=CBr 71.3